# Calculated isomers of C14H23FN4O2 (gas phase, 298.15 K, ±0.013 eV)

| isomer | ΔH relative to the lowest isomer listed (eV) |
| --- | --- |
| CC(C)c1cnn(C(=O)CN2CCCN[C@@H]2C[C@H](O)F)c1 | 0.000 |
| CC(C)c1cnn(C(=O)CN2CCCN[C@@H]2C[C@@H](O)F)c1 | 0.126 |